## Proton affinities (calculated, gas phase, 298.15 K, ±1.8 kJ/mol)

### NCCN=C=S

ion formed	atom	proton affinity (kJ/mol)
[NH3+]CCN=C=S	N	898
NCC[NH+]=C=S	N	849
NCCN=C=[SH+]	S	814

### Nc1ccc(CN=C=S)cc1

ion formed	atom	proton affinity (kJ/mol)
[NH3+]c1ccc(CN=C=S)cc1	N	866
Nc1ccc(C[NH+]=C=S)cc1	N	839
Nc1ccc(CN=C=[SH+])cc1	S	826

### O=CCN=C=S

ion formed	atom	proton affinity (kJ/mol)
O=CC[NH+]=C=S	N	807
O=CCN=C=[SH+]	S	783
[OH+]=CCN=C=S	O	781

### O=[N+]([O-])CN=C=S

ion formed	atom	proton affinity (kJ/mol)
O=[N+]([O-])C[NH+]=C=S	N	756
O=[N+]([O-])CN=C=[SH+]	S	732

### OCCCN=C=S

ion formed	atom	proton affinity (kJ/mol)
OCCC[NH+]=C=S	N	857
OCCCN=C=[SH+]	S	817

### OCCN=C=S

ion formed	atom	proton affinity (kJ/mol)
OCC[NH+]=C=S	N	826
OCCN=C=[SH+]	S	806
[OH2+]CCN=C=S	O	785

### OCN=C=S

ion formed	atom	proton affinity (kJ/mol)
OC[NH+]=C=S	N	800
OCN=C=[SH+]	S	779
[OH2+]CN=C=S	O	739

### S=C=NCBr

ion formed	atom	proton affinity (kJ/mol)
S=C=[NH+]CBr	N	778
[SH+]=C=NCBr	S	761

### S=C=NCC1CC1

ion formed	atom	proton affinity (kJ/mol)
S=C=[NH+]CC1CC1	N	820
[SH+]=C=NCC1CC1	S	809

### S=C=NCC1CCC1

ion formed	atom	proton affinity (kJ/mol)
S=C=[NH+]CC1CCC1	N	820
[SH+]=C=NCC1CCC1	S	812

### S=C=NCc1ccccc1

ion formed	atom	proton affinity (kJ/mol)
S=C=[NH+]Cc1ccccc1	N	821
[SH+]=C=NCc1ccccc1	S	811

### S=C=NCc1cccs1

ion formed	atom	proton affinity (kJ/mol)
S=C=[NH+]Cc1cccs1	N	825
[SH+]=C=NCc1cccs1	S	804